## Computed bond dissociation enthalpy by substituent (gas phase, 298.15 K, from a machine-learned potential, ±0.02 eV)

| substituent | molecule | product | bond dissociation enthalpy (eV) |
| --- | --- | --- | --- |
| formyl | COC(=O)CC(C=O)CN | COC(=O)CC([CH]N)C=O + [H] | 3.961 |
| isopropenyl | C=C(C)C(CN)CC(=O)OC | C=C(C)C([CH]N)CC(=O)OC + [H] | 3.995 |
| H | COC(=O)CCCN | COC(=O)CC[CH]N + [H] | 3.972 |
| bromo | COC(=O)CC(Br)CN | COC(=O)CC(Br)[CH]N + [H] | 3.778 |
| 2-hydroxyethyl | COC(=O)CC(CN)CCO | COC(=O)CC([CH]N)CCO + [H] | 4.071 |
| hydroxy | COC(=O)CC(O)CN | COC(=O)CC(O)[CH]N + [H] | 4.001 |
| methylthio | COC(=O)CC(CN)SC | COC(=O)CC([CH]N)SC + [H] | 3.949 |
| dihydroxyboryl | COC(=O)CC(CN)B(O)O | COC(=O)CC([CH]N)B(O)O + [H] | 4.052 |

| substituent | molecule | product | bond dissociation enthalpy (eV) |
| --- | --- | --- | --- |
| amino | CCC(C)CN | C[CH]C(C)CN + [H] | 4.273 |
| vinyl | C=CCC(C)CC | C=CCC(C)[CH]C + [H] | 4.285 |
| methylsulfonyl | CCC(C)CS(C)(=O)=O | C[CH]C(C)CS(C)(=O)=O + [H] | 4.278 |
| tert-butyl | CCC(C)CC(C)(C)C | C[CH]C(C)CC(C)(C)C + [H] | 4.278 |
| methoxy | CCC(C)COC | C[CH]C(C)COC + [H] | 4.277 |
| acetamido | CCC(C)CNC(C)=O | C[CH]C(C)CNC(C)=O + [H] | 4.296 |
| mercapto | CCC(C)CS | C[CH]C(C)CS + [H] | 4.278 |
| aminomethyl | CCC(C)CCN | C[CH]C(C)CCN + [H] | 4.273 |
| benzyl | CCC(C)CCc1ccccc1 | C[CH]C(C)CCc1ccccc1 + [H] | 4.236 |
| bromo | CCC(C)CBr | C[CH]C(C)CBr + [H] | 4.291 |
| ethynyl | C#CCC(C)CC | C#CCC(C)[CH]C + [H] | 4.295 |
| fluoro | CCC(C)CF | C[CH]C(C)CF + [H] | 4.287 |
| methylthio | CCC(C)CSC | C[CH]C(C)CSC + [H] | 4.287 |
| carbamoyl | CCC(C)CC(N)=O | C[CH]C(C)CC(N)=O + [H] | 4.276 |
| methyl | CCC(C)CC | C[CH]C(C)CC + [H] | 4.258 |
| methoxycarbonyl | CCC(C)CC(=O)OC | C[CH]C(C)CC(=O)OC + [H] | 4.284 |
| carboxy | CCC(C)CC(=O)O | C[CH]C(C)CC(=O)O + [H] | 4.287 |
| phenyl | CCC(C)Cc1ccccc1 | C[CH]C(C)Cc1ccccc1 + [H] | 4.285 |
| H | CCC(C)C | C[CH]C(C)C + [H] | 4.283 |
| dimethylamino | CCC(C)CN(C)C | C[CH]C(C)CN(C)C + [H] | 4.283 |

| substituent | molecule | product | bond dissociation enthalpy (eV) |
| --- | --- | --- | --- |
| methylthio | CSCOC(=O)c1cccc(C(F)(F)F)c1 | [CH2]SC + [O]C(=O)c1cccc(C(F)(F)F)c1 | 3.564 |
| aminomethyl | NCCOC(=O)c1cccc(C(F)(F)F)c1 | [CH2]CN + [O]C(=O)c1cccc(C(F)(F)F)c1 | 3.973 |
| methoxycarbonyl | COC(=O)COC(=O)c1cccc(C(F)(F)F)c1 | [CH2]C(=O)OC + [O]C(=O)c1cccc(C(F)(F)F)c1 | 3.645 |
| vinyl | C=CCOC(=O)c1cccc(C(F)(F)F)c1 | [CH2]C=C + [O]C(=O)c1cccc(C(F)(F)F)c1 | 3.256 |
| trifluoromethyl | O=C(OCC(F)(F)F)c1cccc(C(F)(F)F)c1 | [O]C(=O)c1cccc(C(F)(F)F)c1 + [CH2]C(F)(F)F | 3.838 |
| carbamoyl | NC(=O)COC(=O)c1cccc(C(F)(F)F)c1 | [CH2]C(N)=O + [O]C(=O)c1cccc(C(F)(F)F)c1 | 3.692 |
| tert-butyl | CC(C)(C)COC(=O)c1cccc(C(F)(F)F)c1 | [CH2]C(C)(C)C + [O]C(=O)c1cccc(C(F)(F)F)c1 | 4.001 |
| nitro | O=C(OC[N+](=O)[O-])c1cccc(C(F)(F)F)c1 | [O]C(=O)c1cccc(C(F)(F)F)c1 + [CH2][N+](=O)[O-] | 3.808 |
| ethyl | CCCOC(=O)c1cccc(C(F)(F)F)c1 | [CH2]CC + [O]C(=O)c1cccc(C(F)(F)F)c1 | 3.955 |
| isopropyl | CC(C)COC(=O)c1cccc(C(F)(F)F)c1 | [CH2]C(C)C + [O]C(=O)c1cccc(C(F)(F)F)c1 | 3.971 |
| methylsulfonyl | CS(=O)(=O)COC(=O)c1cccc(C(F)(F)F)c1 | [CH2]S(C)(=O)=O + [O]C(=O)c1cccc(C(F)(F)F)c1 | 3.829 |
| cyano | N#CCOC(=O)c1cccc(C(F)(F)F)c1 | [CH2]C#N + [O]C(=O)c1cccc(C(F)(F)F)c1 | 3.341 |
| amino | NCOC(=O)c1cccc(C(F)(F)F)c1 | [CH2]N + [O]C(=O)c1cccc(C(F)(F)F)c1 | 3.839 |
| hydroxy | O=C(OCO)c1cccc(C(F)(F)F)c1 | [O]C(=O)c1cccc(C(F)(F)F)c1 + [CH2]O | 4.073 |
| mercapto | O=C(OCS)c1cccc(C(F)(F)F)c1 | [O]C(=O)c1cccc(C(F)(F)F)c1 + [CH2]S | 3.648 |
| fluoro | O=C(OCF)c1cccc(C(F)(F)F)c1 | [O]C(=O)c1cccc(C(F)(F)F)c1 + [CH2]F | 4.097 |
| dimethylamino | CN(C)COC(=O)c1cccc(C(F)(F)F)c1 | [CH2]N(C)C + [O]C(=O)c1cccc(C(F)(F)F)c1 | 3.775 |
| methyl | CCOC(=O)c1cccc(C(F)(F)F)c1 | [CH2]C + [O]C(=O)c1cccc(C(F)(F)F)c1 | 3.940 |
| chloro | O=C(OCCl)c1cccc(C(F)(F)F)c1 | [O]C(=O)c1cccc(C(F)(F)F)c1 + [CH2]Cl | 3.706 |
| acetamido | CC(=O)NCOC(=O)c1cccc(C(F)(F)F)c1 | [CH2]NC(C)=O + [O]C(=O)c1cccc(C(F)(F)F)c1 | 3.806 |